# Conformers of C[C@H]1CSC[C@H]1C(N)=O, calculated (isolated molecules, atoms numbered as in the SMILES, hydrogens last, machine-learned potential, ±0.1 kcal/mol)

conformer	shape	energy above the lowest (kcal/mol)
1	C5-C6-C7-N8 37°; C6-C7-N8-H19 -179°	0.00
2	C5-C6-C7-N8 -160°; C6-C7-N8-H19 179°	1.72
3	C5-C6-C7-N8 -16°; C6-C7-N8-H19 -2°	2.23
4	C5-C6-C7-N8 -132°; C6-C7-N8-H19 -176°	2.73
5	C5-C6-C7-N8 -85°; C6-C7-N8-H19 170°	3.05